Geometry, computed (gas phase, Å, at the energy minimum)

14
C3H8O2Si
C -0.824 0.431 0.460
H 1.035 -1.222 1.333
H -0.044 -2.067 0.211
H -1.657 -0.281 0.397
H -1.621 1.889 -1.737
H -0.209 3.046 -0.162
Si -1.310 2.078 -0.310
H 2.230 -1.083 -1.342
C 0.742 -1.306 0.281
C 1.933 -1.761 -0.524
H -2.506 2.578 0.397
H -0.595 0.558 1.525
O 2.519 -2.788 -0.297
O 0.309 -0.072 -0.233

Structure: O=CCOC[SiH3]

28
C8H19N
H 0.835 -0.766 -0.743
C -2.444 0.030 0.072
H 1.606 2.160 -0.387
H -0.304 -2.242 1.553
C 1.851 1.125 -0.642
C 0.587 0.279 -0.545
H 2.177 -0.866 -2.492
H 0.663 0.092 1.584
H -2.756 -0.694 2.680
N 2.961 -0.243 -2.353
C -0.067 0.395 0.826
H -1.997 -2.476 1.112
H -0.112 0.597 -1.324
H -0.802 -2.154 -0.139
H 3.468 -0.228 -3.228
H 1.772 1.498 -2.750
H -0.288 1.450 1.019
H -2.623 1.104 0.149
C -1.354 -0.411 1.047
H 2.581 0.774 0.090
C -1.096 -1.907 0.881
H -3.381 -0.483 0.293
H 3.354 1.763 -2.028
H -1.083 -0.467 3.200
H -2.026 0.913 2.631
C 2.488 1.101 -2.020
H -2.178 -0.197 -0.960
C -1.833 -0.149 2.474

Structure: CC(C)(C)CCCCN

17
C7H9F
H -0.021 -1.830 -2.515
H -1.295 0.028 0.553
H -1.081 -3.442 -1.054
C -0.297 0.298 0.222
H 1.488 1.279 0.741
H -1.073 -2.232 0.339
C -0.838 -2.454 -0.693
C -0.012 1.584 2.321
H 1.122 0.210 -2.916
F 0.826 1.170 3.352
C 0.810 0.585 -1.951
C 0.118 -0.194 -1.103
C -0.256 -1.555 -1.494
H -0.001 2.674 2.326
H -1.019 1.233 2.547
H 1.061 1.605 -1.699
C 0.469 1.041 1.024

Structure: C=CC(=C)/C=C/CF

26
C9H13N3O
C 0.428 1.053 4.940
H 0.781 1.210 -3.451
H -1.477 1.039 1.085
H 1.545 -0.074 2.976
H -0.972 1.153 -3.254
H 0.895 -1.254 -3.121
H 0.800 2.066 5.089
H -1.336 -1.814 -4.087
H -0.375 0.883 5.650
H 2.095 -1.359 -1.096
H -2.116 -1.079 -2.679
N 1.438 -0.578 0.692
C -1.221 -1.593 -3.026
C -0.688 0.501 0.587
C -0.103 0.588 -3.588
C -0.138 0.956 3.546
H -1.138 -2.535 -2.485
N -0.815 0.245 -0.710
O -1.212 1.439 3.248
H -0.214 0.376 -4.651
C 0.004 -0.712 -2.794
N 0.670 0.302 2.651
C 0.452 0.082 1.289
H 1.238 0.351 5.125
C 0.169 -0.421 -1.326
C 1.290 -0.824 -0.609

Structure: CC(=O)Nc1cnc(C(C)C)cn1

12
C5H4N2O
H 0.103 -0.205 -1.836
H 4.297 -0.544 0.360
O -2.671 0.270 -0.851
C -0.188 -0.059 -0.812
H -2.594 0.175 -1.802
C 3.246 -0.401 0.358
H -2.063 0.453 1.689
N -1.326 0.283 1.030
C 2.051 -0.238 0.373
N -0.051 0.157 1.457
C -1.444 0.162 -0.305
C 0.640 -0.052 0.339

Structure: C#Cc1cc(O)[nH]n1